**Geometry, calculated (isolated molecules, Å, at the energy minimum)**

25
C9H13FO2
H 1.35 1.31 -3.42
C 0.55 0.62 -0.38
H 1.41 -3.68 0.10
C 0.31 1.19 -1.56
H -0.70 1.28 -1.93
H 1.56 0.55 -0.01
F 2.63 1.59 -1.90
H -2.37 3.42 1.07
H -1.26 -1.90 1.08
H 0.27 -4.04 1.39
O 1.55 -1.23 1.91
H -3.40 1.52 -0.01
C -0.39 -1.50 0.54
H 1.98 -3.71 1.78
C 1.15 -3.45 1.14
H -0.74 2.55 1.19
C 0.85 -1.98 1.26
C 1.36 1.78 -2.44
H -0.41 0.41 1.51
H -0.42 -1.91 -0.46
H 1.21 2.85 -2.56
C -1.78 2.53 0.89
C -2.37 1.49 0.31
C -0.51 0.02 0.49
O -1.83 0.28 0.02
SMILES: C=CO[C@H](/C=C/CF)CC(C)=O

25
C9H13FO2
H -2.56 2.14 -1.29
F -3.85 1.11 0.76
C 3.50 -0.48 0.55
H -2.51 2.51 1.26
C -0.38 -2.07 -1.07
C -0.89 0.92 -1.01
H 4.11 0.39 0.30
C -1.64 -2.16 -0.63
C -1.98 1.55 -0.58
H -0.59 1.02 -2.05
O 1.77 -0.33 2.19
H 4.01 -1.10 1.29
H -2.15 -1.37 -0.10
H 1.03 1.75 0.74
C -2.53 1.52 0.81
H 3.32 -1.04 -0.37
H -0.43 -0.26 0.74
O 0.49 -1.04 -0.92
C 0.04 0.09 -0.18
C 1.31 0.85 0.19
H -2.18 -3.07 -0.83
H 1.84 1.14 -0.72
H -1.99 0.83 1.46
H 0.09 -2.88 -1.62
C 2.17 -0.02 1.09
SMILES: C=CO[C@H](/C=C\CF)CC(C)=O

22
C7H12FNO
H -0.22 -1.12 1.55
C -1.54 -1.68 -0.05
F 2.87 -0.45 -1.94
C -0.75 1.35 1.75
O -1.24 0.50 0.81
H -2.57 -0.34 -1.16
C 2.17 0.73 -1.83
H 0.37 1.46 -0.82
C -0.53 -0.71 0.59
H 1.86 1.03 -2.83
H -1.04 -2.64 -0.20
C 0.68 -0.54 -0.29
H -1.44 2.17 1.89
H 1.31 -1.41 -0.40
H 1.10 0.47 2.30
H -2.34 -1.84 0.67
C 0.98 0.58 -0.94
H -1.39 -1.09 -1.99
H 2.85 1.49 -1.44
C 0.39 1.26 2.44
N -2.12 -1.24 -1.30
H 0.60 2.02 3.17
SMILES: C=CO[C@H](/C=C/CF)CN

21
C7H11FO2
C -0.16 -0.31 0.52
C -1.92 1.64 -1.16
H 0.99 -0.53 -1.64
H -2.03 0.56 -1.30
C 2.80 -1.50 -1.14
O 1.10 -0.97 0.39
H -0.51 3.06 -0.32
F -1.79 2.22 -2.42
C 0.01 1.17 0.39
H -2.85 2.02 -0.73
H 3.16 -1.50 -2.15
C -0.67 -0.70 1.90
H -1.65 -0.26 2.06
H -0.85 -0.71 -0.23
H 0.02 -0.29 2.65
H 3.42 -1.93 -0.36
H 0.03 -2.48 1.77
O -0.81 -2.09 2.02
C -0.74 2.00 -0.33
H 0.84 1.58 0.96
C 1.61 -0.98 -0.87
SMILES: C=CO[C@H](/C=C\CF)CO

21
C7H11FOS
H 1.25 0.87 1.29
H -0.29 1.91 -1.38
H -1.72 1.74 -0.33
H -0.21 -1.90 -0.42
H -1.93 1.98 -2.07
H 3.79 0.88 0.92
C 3.10 1.11 0.11
H -3.15 -2.71 1.54
C -0.24 -0.82 -0.30
H -2.25 -2.55 -0.06
C -1.71 -1.22 1.52
C 1.74 0.57 0.37
C -2.39 -2.22 0.95
H 3.50 0.73 -0.83
C -1.31 1.52 -1.31
H 1.61 -0.53 -1.41
C 1.13 -0.25 -0.48
S -1.35 -0.25 -1.63
H -1.91 -0.90 2.53
F 3.05 2.50 0.01
O -0.70 -0.48 0.99
SMILES: C=CO[C@H](/C=C/CF)SC

25
C8H13NO3
O -0.02 0.97 1.82
H -0.41 -1.46 -2.03
C 0.61 0.47 -0.42
C 3.01 -0.30 0.79
H 2.30 -1.12 0.71
C -1.29 0.50 -2.08
H 3.97 -0.51 1.23
H -2.65 -2.50 -1.85
H -0.56 1.45 3.70
H -2.05 1.08 -2.58
C -0.45 1.13 -1.27
H 3.50 1.73 0.46
O 1.64 1.41 -0.23
H 0.99 -0.43 -0.90
C -0.05 0.02 0.88
H -1.71 0.38 2.87
H -2.28 -1.55 -0.59
N -2.50 -1.54 -1.57
C 2.77 0.94 0.36
H -1.52 -1.17 -3.37
C -1.36 -0.99 -2.30
H -0.18 -0.28 3.47
C -0.67 0.60 3.04
H -0.51 2.21 -1.14
O -0.57 -1.05 1.00
SMILES: C=CO[C@H](/C=C\CN)C(=O)OC